# Conformers (calculated, gas phase, atoms numbered as in the SMILES, hydrogens last, machine-learned potential, ±0.4 kJ/mol)

## O=C(O)C/C=C/C=C\Oc1ccccc1

{"conformer": "1", "shape": "O1-C2-O3-H16 1°; O1-C2-C4-C5 15°; C2-C4-C5-C6 133°; C5-C6-C7-C8 -177°; C7-C8-O9-C10 -152°", "delta_e_kj_per_mol": 0.00}
{"conformer": "2", "shape": "O1-C2-O3-H16 -1°; O1-C2-C4-C5 122°; C2-C4-C5-C6 -117°; C5-C6-C7-C8 -179°; C7-C8-O9-C10 -154°", "delta_e_kj_per_mol": 1.41}
{"conformer": "3", "shape": "O1-C2-O3-H16 1°; O1-C2-C4-C5 -124°; C2-C4-C5-C6 118°; C5-C6-C7-C8 -179°; C7-C8-O9-C10 -150°", "delta_e_kj_per_mol": 1.46}
{"conformer": "4", "shape": "O1-C2-O3-H16 1°; O1-C2-C4-C5 -71°; C2-C4-C5-C6 -121°; C5-C6-C7-C8 178°; C7-C8-O9-C10 150°", "delta_e_kj_per_mol": 2.13}
{"conformer": "5", "shape": "O1-C2-O3-H16 -1°; O1-C2-C4-C5 94°; C2-C4-C5-C6 -1°; C5-C6-C7-C8 -177°; C7-C8-O9-C10 -152°", "delta_e_kj_per_mol": 6.46}

## O=C(O)C/C=C\C=C\Oc1ccccc1

{"conformer": "1", "shape": "O1-C2-O3-H16 0°; O1-C2-C4-C5 7°; C2-C4-C5-C6 143°; C5-C6-C7-C8 -179°; C7-C8-O9-C10 -153°", "delta_e_kj_per_mol": 0.00}
{"conformer": "2", "shape": "O1-C2-O3-H16 -1°; O1-C2-C4-C5 107°; C2-C4-C5-C6 -94°; C5-C6-C7-C8 -178°; C7-C8-O9-C10 152°", "delta_e_kj_per_mol": 1.26}
{"conformer": "3", "shape": "O1-C2-O3-H16 -1°; O1-C2-C4-C5 111°; C2-C4-C5-C6 -99°; C5-C6-C7-C8 -180°; C7-C8-O9-C10 153°", "delta_e_kj_per_mol": 1.31}
{"conformer": "4", "shape": "O1-C2-O3-H16 0°; O1-C2-C4-C5 12°; C2-C4-C5-C6 143°; C5-C6-C7-C8 -180°; C7-C8-O9-C10 -3°", "delta_e_kj_per_mol": 1.41}

## O=C(O)C/C=C/C=C/c1ccc([N+](=O)[O-])cc1

{"conformer": "1", "shape": "O1-C2-O3-H18 1°; O1-C2-C4-C5 15°; C2-C4-C5-C6 132°; C5-C6-C7-C8 -178°; C7-C8-C9-C10 9°", "delta_e_kj_per_mol": 0.00}
{"conformer": "2", "shape": "O1-C2-O3-H18 0°; O1-C2-C4-C5 -129°; C2-C4-C5-C6 119°; C5-C6-C7-C8 -179°; C7-C8-C9-C10 9°", "delta_e_kj_per_mol": 1.72}
{"conformer": "3", "shape": "O1-C2-O3-H18 0°; O1-C2-C4-C5 -76°; C2-C4-C5-C6 12°; C5-C6-C7-C8 -179°; C7-C8-C9-C10 2°", "delta_e_kj_per_mol": 5.65}
{"conformer": "4", "shape": "O1-C2-O3-H18 1°; O1-C2-C4-C5 32°; C2-C4-C5-C6 3°; C5-C6-C7-C8 -179°; C7-C8-C9-C10 -168°", "delta_e_kj_per_mol": 6.35}
{"conformer": "5", "shape": "O1-C2-O3-H18 0°; O1-C2-C4-C5 11°; C2-C4-C5-C6 127°; C5-C6-C7-C8 32°; C7-C8-C9-C10 13°", "delta_e_kj_per_mol": 12.31}

## O=C(O)C/C=C/C=C\c1ccc([N+](=O)[O-])cc1

{"conformer": "1", "shape": "O1-C2-O3-H18 1°; O1-C2-C4-C5 11°; C2-C4-C5-C6 131°; C5-C6-C7-C8 177°; C7-C8-C9-C10 -41°", "delta_e_kj_per_mol": 0.00}
{"conformer": "2", "shape": "O1-C2-O3-H18 0°; O1-C2-C4-C5 11°; C2-C4-C5-C6 129°; C5-C6-C7-C8 -176°; C7-C8-C9-C10 -142°", "delta_e_kj_per_mol": 0.00}
{"conformer": "3", "shape": "O1-C2-O3-H18 0°; O1-C2-C4-C5 -125°; C2-C4-C5-C6 121°; C5-C6-C7-C8 177°; C7-C8-C9-C10 140°", "delta_e_kj_per_mol": 1.69}
{"conformer": "4", "shape": "O1-C2-O3-H18 0°; O1-C2-C4-C5 118°; C2-C4-C5-C6 -114°; C5-C6-C7-C8 179°; C7-C8-C9-C10 140°", "delta_e_kj_per_mol": 2.26}